Reaction enthalpies from bond strengths, computed (isolated molecules, 298.15 K, bond dissociation enthalpies in kcal/mol, machine-learned potential, ±0.5 kcal/mol)

COC(=O)c1ccncc1O + water (O) → methanol (CO) + O=C(O)c1ccncc1O; broken C-O in COC(=O)c1ccncc1O 92.2, O-H in water (O) 118.6; formed C-O in methanol (CO) 91.8, O-H in O=C(O)c1ccncc1O 113.6; ΔH 210.8 - 205.4 = 5.4 kcal/mol